# Calculated reaction enthalpies from bond strengths (gas phase, 298.15 K, bond dissociation enthalpies in kJ/mol, machine-learned potential, ±2 kJ/mol)

C#CCC(O)CO + OO (hydrogen peroxide) → C#CCC(O)COO + O (water)
Broken: O-H in C#CCC(O)CO 444.7, O-O in OO (hydrogen peroxide) 209.5
Formed: O-O in C#CCC(O)COO 186.8, H-O in O (water) 496.4
ΔH = 654.2 - 683.2 = -29.0 kJ/mol